## Bond dissociation enthalpy by substituent, computed (isolated molecules, 298.15 K, ±0.02 eV)

substituent: molecule, product, bond dissociation enthalpy (eV)
- ethynyl: C#CCCCS, C#C[CH]CCS + [H], 3.890
- methylthio: CSCCCS, CS[CH]CCS + [H], 4.024
- cyano: N#CCCCS, N#C[CH]CCS + [H], 4.062
- 2-oxopropyl: CC(=O)CCCCS, CC(=O)C[CH]CCS + [H], 4.259
- isopropyl: CC(C)CCCS, CC(C)[CH]CCS + [H], 4.292
- aminomethyl: NCCCCS, NC[CH]CCS + [H], 4.295
- hydroxymethyl: OCCCCS, OC[CH]CCS + [H], 4.305
- methylsulfonyl: CS(=O)(=O)CCCS, CS(=O)(=O)[CH]CCS + [H], 4.366

- isopropyl: CC(C)c1cc(O)ccn1, CC(C)c1cc(O)c[c]n1 + [H], 4.632
- ethyl: CCc1cc(O)ccn1, CCc1cc(O)c[c]n1 + [H], 4.635
- H: Oc1ccncc1, Oc1c[c]ncc1 + [H], 4.653
- cyclopropyl: Oc1ccnc(C2CC2)c1, Oc1c[c]nc(C2CC2)c1 + [H], 4.653
- ethynyl: C#Cc1cc(O)ccn1, C#Cc1cc(O)c[c]n1 + [H], 4.663
- methoxycarbonyl: COC(=O)c1cc(O)ccn1, COC(=O)c1cc(O)c[c]n1 + [H], 4.678
- hydroxymethyl: OCc1cc(O)ccn1, OCc1cc(O)c[c]n1 + [H], 4.705
- bromo: Oc1ccnc(Br)c1, Oc1c[c]nc(Br)c1 + [H], 4.706

- dimethylamino: CN(C)c1cccc(CCBr)c1, CN(C)c1c[c]ccc1 + [CH2]CBr, 4.372
- formyl: O=Cc1cccc(CCBr)c1, O=Cc1c[c]ccc1 + [CH2]CBr, 4.375
- chloro: Clc1cccc(CCBr)c1, Clc1c[c]ccc1 + [CH2]CBr, 4.375
- aminomethyl: NCc1cccc(CCBr)c1, NCc1c[c]ccc1 + [CH2]CBr, 4.376
- phenyl: BrCCc1cccc(-c2ccccc2)c1, [CH2]CBr + [c]1cccc(-c2ccccc2)c1, 4.379
- methoxycarbonyl: COC(=O)c1cccc(CCBr)c1, COC(=O)c1c[c]ccc1 + [CH2]CBr, 4.383
- trifluoromethyl: FC(F)(F)c1cccc(CCBr)c1, FC(F)(F)c1c[c]ccc1 + [CH2]CBr, 4.389
- nitro: O=[N+]([O-])c1cccc(CCBr)c1, O=[N+]([O-])c1c[c]ccc1 + [CH2]CBr, 4.399